House of single atoms of Al, Cl and H, Al7H3Cl6, computed

Start (Å):
Al (-3.65, -0.04, 0.09); Cl (-2.04, -0.02, 0.04); Cl (-0.16, -0.12, -0.01); H (1.54, -0.13, -0.12); H (3.27, 0.04, -0.02); Cl (3.69, 1.25, 0.10); Al (3.72, 2.96, -0.02); H (3.65, 4.77, 0.02); Cl (2.77, 6.07, -0.04); Cl (1.39, 7.44, -0.02); Al (0.08, 8.59, 0.10); Cl (-1.11, 7.72, -0.06); Al (-2.29, 6.50, -0.03); Al (-3.60, 5.26, 0.06); Al (-3.69, 3.54, -0.01); Al (-3.78, 1.84, -0.06)

Relaxed: Al6Cl3, 2 HCl, AlCl and H
Energy released: 5390 kJ/mol, ±2%

Heated to 2200 K, 1.5 ps at each temperature: Al5Cl, AlCl2, 2 HCl, AlCl and H

House of single atoms of Ca and F, Ca8F8

Start (Å):
F (-4.72, -0.12, -0.01); Ca (-2.52, 0.00, 0.16); F (-0.30, -0.02, -0.02); Ca (2.08, 0.01, -0.10); F (4.14, 0.00, -0.04); Ca (4.73, 1.55, -0.04); F (4.74, 3.94, 0.06); Ca (4.67, 6.01, 0.03); F (3.37, 7.78, 0.00); Ca (1.76, 9.26, -0.10); F (0.15, 10.81, -0.06); Ca (-1.36, 9.78, -0.06); F (-3.01, 8.21, -0.14); Ca (-4.46, 6.49, -0.11); F (-4.69, 4.42, -0.07); Ca (-4.74, 2.19, -0.02)

Relaxed: Ca8F8
Energy released: 604 kJ/mol, ±2%

Stick-man of single atoms of O and P, P8O10

Start (Å):
O (1.72, -0.01, -0.08); O (-0.86, 1.63, 0.01); P (-1.67, 0.01, 0.06); O (-0.91, -1.56, 0.08); P (0.86, -1.50, -0.02); O (-0.01, -3.47, 0.02); P (-0.03, -5.23, -0.00); O (0.05, -6.95, 0.02); P (-4.04, -0.41, 0.02); O (-2.67, -1.37, -0.10); P (2.78, -1.30, -0.06); O (4.12, -0.15, -0.13); P (-2.89, -11.65, -0.06); O (-2.23, -10.48, 0.03); P (-1.24, -9.00, 0.03); O (1.25, -9.04, -0.02); P (2.12, -10.26, -0.02); O (2.97, -11.58, 0.13)

Relaxed: 2 P4O5
Energy released: 2119 kJ/mol, ±2%

Heated to 2200 K, 1.5 ps at each temperature: P4O5, P3O3 and PO2